Computed conformers (gas phase, atoms numbered as in the SMILES, hydrogens last, machine-learned potential, ±0.4 kJ/mol)

O=C(N[C@H]1C[C@@H]2CSCC[C@H]2N1)N[C@H]1CCCCc2[nH]nnc21

conformer: shape | relative energy (kJ/mol)
1: O1-C2-N3-C4 -13°; C2-N3-C4-C5 69°; O1-C2-N13-C14 -11°; C2-N13-C14-C15 82°; C5 on C6 equatorial; N12 on C11 equatorial; hydrogen bond N13-H···N22 2.15 Å | 0.0
2: O1-C2-N3-C4 16°; C2-N3-C4-C5 77°; O1-C2-N13-C14 -32°; C2-N13-C14-C15 159°; C5 on C6 equatorial; N12 on C11 equatorial | 6.5
3: O1-C2-N3-C4 -12°; C2-N3-C4-C5 174°; O1-C2-N13-C14 -162°; C2-N13-C14-C15 147°; C5 on C6 equatorial; N12 on C11 equatorial; hydrogen bond N3-H···N22 2.12 Å | 8.5
4: O1-C2-N3-C4 -14°; C2-N3-C4-C5 116°; O1-C2-N13-C14 -11°; C2-N13-C14-C15 83°; hydrogen bond N13-H···N22 2.16 Å | 9.9
5: O1-C2-N3-C4 -7°; C2-N3-C4-C5 -55°; O1-C2-N13-C14 -142°; C2-N13-C14-C15 143°; C5 on C6 equatorial; N12 on C11 equatorial; hydrogen bond N3-H···N22 1.99 Å | 10.0

O=C(N[C@H]1C[C@@H]2CSCC[C@H]2N1)N[C@@H]1CCCCc2[nH]nnc21

1: O1-C2-N3-C4 -154°; C2-N3-C4-C5 163°; O1-C2-N13-C14 4°; C2-N13-C14-C15 -79°; C5 on C6 equatorial; N12 on C11 equatorial; hydrogen bond N13-H···N12 2.16 Å | 0.0
2: O1-C2-N3-C4 12°; C2-N3-C4-C5 84°; O1-C2-N13-C14 11°; C2-N13-C14-C15 -83°; C5 on C6 equatorial; N12 on C11 equatorial; hydrogen bond N13-H···N22 2.15 Å | 5.2
3: O1-C2-N3-C4 13°; C2-N3-C4-C5 87°; O1-C2-N13-C14 11°; C2-N13-C14-C15 -83°; C5 on C6 equatorial; N12 on C11 equatorial; hydrogen bond N13-H···N22 2.16 Å | 5.3
4: O1-C2-N3-C4 -12°; C2-N3-C4-C5 69°; O1-C2-N13-C14 11°; C2-N13-C14-C15 -80°; C5 on C6 equatorial; N12 on C11 equatorial | 9.1
5: O1-C2-N3-C4 162°; C2-N3-C4-C5 78°; O1-C2-N13-C14 11°; C2-N13-C14-C15 -80°; C5 on C6 equatorial; N12 on C11 equatorial; hydrogen bond N13-H···N22 2.14 Å | 10.5

O=C(N[C@H]1C[C@H]2CSCN[C@H]2C1)[C@@H]1CNCSC1

1: O1-C2-N3-C4 -1°; C2-N3-C4-C5 67°; O1-C2-C13-C14 -103° | 0.0
2: O1-C2-N3-C4 -3°; C2-N3-C4-C5 152°; O1-C2-C13-C14 56° | 5.2
3: O1-C2-N3-C4 -1°; C2-N3-C4-C5 -59°; O1-C2-C13-C14 63° | 6.7
4: O1-C2-N3-C4 -7°; C2-N3-C4-C5 175°; O1-C2-C13-C14 -118° | 10.0
5: O1-C2-N3-C4 -11°; C2-N3-C4-C5 163°; O1-C2-C13-C14 95° | 12.2

O=C(N[C@H]1C[C@H]2NCCC[C@@H]21)c1cnc[nH]1

1: O1-C2-N3-C4 0°; C2-N3-C4-C5 126°; O1-C2-C12-C13 -179°; C5 on C6 equatorial; C4 on C11 equatorial | 0.0
2: O1-C2-N3-C4 -4°; C2-N3-C4-C5 166°; O1-C2-C12-C13 -177°; C5 on C6 equatorial; C4 on C11 equatorial | 0.9
3: O1-C2-N3-C4 -178°; C2-N3-C4-C5 162°; O1-C2-C12-C13 -170°; C5 on C6 equatorial; C4 on C11 equatorial | 9.5
4: O1-C2-N3-C4 -3°; C2-N3-C4-C5 161°; O1-C2-C12-C13 -179° | 15.9